A relaxed molecule, computed positions (bohr). Atoms in the order of the SMILES, hydrogens last

O1: at (4.796, -2.999, 2.240)
C2: at (4.151, -3.877, 0.243)
O3: at (4.968, -6.155, -0.569)
C4: at (2.319, -2.711, -1.588)
C5: at (-0.330, -3.961, -1.206)
C6: at (-2.122, -1.780, -0.563)
C7: at (-0.403, 0.217, 0.641)
C8: at (-1.553, 2.759, 0.881)
C9: at (-1.977, 4.316, 2.874)
C10: at (-3.163, 6.537, 1.881)
C11: at (-3.366, 6.159, -0.639)
O12: at (-2.397, 3.868, -1.291)
C13: at (1.932, 0.109, -1.070)
H14: at (6.048, -6.808, 0.749)
H15: at (3.024, -3.072, -3.488)
H16: at (-0.258, -5.310, 0.348)
H17: at (-0.915, -5.001, -2.878)
H18: at (-2.948, -0.990, -2.279)
H19: at (-3.659, -2.356, 0.676)
H20: at (0.141, -0.398, 2.534)
H21: at (-1.494, 3.926, 4.811)
H22: at (-3.775, 8.185, 2.904)
H23: at (-4.113, 7.271, -2.164)
H24: at (1.508, 1.087, -2.834)
H25: at (3.583, 0.983, -0.212)

Bonds of each atom but hydrogen, with their lengths:
O1: C2 2.275
C2: O1 2.275, O3 2.553, C4 2.840
O3: C2 2.553, H14 1.825
C4: C2 2.840, C5 2.954, C13 2.893, H15 2.058
C5: C4 2.954, C6 2.895, H16 2.059, H17 2.054
C6: C5 2.895, C7 2.897, H18 2.062, H19 2.057
C7: C6 2.897, C8 2.800, C13 2.897, H20 2.063
C8: C7 2.800, C9 2.564, O12 2.581
C9: C8 2.564, C10 2.707, H21 2.034
C10: C9 2.707, C11 2.556, H22 2.034
C11: C10 2.556, O12 2.572, H23 2.030
O12: C8 2.581, C11 2.572
C13: C4 2.893, C7 2.897, H24 2.061, H25 2.056

Double bond: O1=C2
Aromatic bonds: C8:C9, C8:O12, C9:C10, C10:C11, C11:O12

C7 [C@H]: H20, C8, C13 anticlockwise seen from C6

SMILES: O=C(O)[C@H]1CC[C@H](c2ccco2)C1